## Bond dissociation enthalpies, computed (isolated molecules, 298.15 K, machine-learned potential, ±0.5 kcal/mol)

### CCc1cccc(O)n1

bond	radicals formed	bond dissociation enthalpy (kcal/mol)
C-C	methyl radical ([CH3]) + [CH2]c1cccc(O)n1	78.4
C-C	ethyl radical ([CH2]C) + Oc1ccc[c]n1	100.2
C-O	CCc1ccc[c]n1 + hydroxyl radical ([OH])	114.7
C-H	[CH2]Cc1cccc(O)n1 + hydrogen atom ([H])	102.3
C-H	C[CH]c1cccc(O)n1 + hydrogen atom ([H])	87.2
C-H	CCc1[c]ccc(O)n1 + hydrogen atom ([H])	114.4
C-H	CCc1c[c]cc(O)n1 + hydrogen atom ([H])	112.3
C-H	CCc1cc[c]c(O)n1 + hydrogen atom ([H])	115.1
O-H	CCc1cccc([O])n1 + hydrogen atom ([H])	96.3

### CCc1cccc(OC(C)=O)n1

bond	radicals formed	bond dissociation enthalpy (kcal/mol)
C-C	methyl radical ([CH3]) + [CH2]c1cccc(OC(C)=O)n1	79.1
C-C	ethyl radical ([CH2]C) + CC(=O)Oc1ccc[c]n1	100.3
C-O	CCc1ccc[c]n1 + CC([O])=O	98.4
C-O	CCc1cccc([O])n1 + acetyl radical (C[C]=O)	80.0
C-C	CCc1cccc(O[C]=O)n1 + methyl radical ([CH3])	92.1
C-H	[CH2]Cc1cccc(OC(C)=O)n1 + hydrogen atom ([H])	102.1
C-H	C[CH]c1cccc(OC(C)=O)n1 + hydrogen atom ([H])	87.4
C-H	CCc1[c]ccc(OC(C)=O)n1 + hydrogen atom ([H])	113.9
C-H	CCc1c[c]cc(OC(C)=O)n1 + hydrogen atom ([H])	112.5
C-H	CCc1cc[c]c(OC(C)=O)n1 + hydrogen atom ([H])	114.9
C-H	[CH2]C(=O)Oc1cccc(CC)n1 + hydrogen atom ([H])	98.6

### CCc1cccc(OC)n1

bond	radicals formed	bond dissociation enthalpy (kcal/mol)
C-C	methyl radical ([CH3]) + [CH2]c1cccc(OC)n1	78.2
C-C	ethyl radical ([CH2]C) + COc1ccc[c]n1	99.7
C-O	CCc1ccc[c]n1 + methoxy radical (C[O])	104.2
C-O	CCc1cccc([O])n1 + methyl radical ([CH3])	72.9
C-H	[CH2]Cc1cccc(OC)n1 + hydrogen atom ([H])	101.9
C-H	C[CH]c1cccc(OC)n1 + hydrogen atom ([H])	86.9
C-H	CCc1[c]ccc(OC)n1 + hydrogen atom ([H])	114.2
C-H	CCc1c[c]cc(OC)n1 + hydrogen atom ([H])	112.2
C-H	CCc1cc[c]c(OC)n1 + hydrogen atom ([H])	114.9
C-H	[CH2]Oc1cccc(CC)n1 + hydrogen atom ([H])	98.3

### CCc1cccc(S)n1

bond	radicals formed	bond dissociation enthalpy (kcal/mol)
C-C	methyl radical ([CH3]) + [CH2]c1cccc(S)n1	78.8
C-C	ethyl radical ([CH2]C) + Sc1ccc[c]n1	99.7
C-S	CCc1ccc[c]n1 + sulfanyl radical ([SH])	84.8
C-H	[CH2]Cc1cccc(S)n1 + hydrogen atom ([H])	101.9
C-H	C[CH]c1cccc(S)n1 + hydrogen atom ([H])	87.4
C-H	CCc1[c]ccc(S)n1 + hydrogen atom ([H])	113.7
C-H	CCc1c[c]cc(S)n1 + hydrogen atom ([H])	112.0
C-H	CCc1cc[c]c(S)n1 + hydrogen atom ([H])	113.9
S-H	CCc1cccc([S])n1 + hydrogen atom ([H])	86.0

### CCc1cccc(SC)n1

bond	radicals formed	bond dissociation enthalpy (kcal/mol)
C-C	methyl radical ([CH3]) + [CH2]c1cccc(SC)n1	78.5
C-C	ethyl radical ([CH2]C) + CSc1ccc[c]n1	99.5
C-S	CCc1ccc[c]n1 + C[S]	84.2
C-S	CCc1cccc([S])n1 + methyl radical ([CH3])	73.7
C-H	[CH2]Cc1cccc(SC)n1 + hydrogen atom ([H])	101.9
C-H	C[CH]c1cccc(SC)n1 + hydrogen atom ([H])	87.2
C-H	CCc1[c]ccc(SC)n1 + hydrogen atom ([H])	113.7
C-H	CCc1c[c]cc(SC)n1 + hydrogen atom ([H])	111.9
C-H	CCc1cc[c]c(SC)n1 + hydrogen atom ([H])	113.9
C-H	[CH2]Sc1cccc(CC)n1 + hydrogen atom ([H])	94.5

### CN(C)c1cccc(-c2ccccc2)n1

bond	radicals formed	bond dissociation enthalpy (kcal/mol)
C-N	methyl radical ([CH3]) + C[N]c1cccc(-c2ccccc2)n1	73.9
C-N	C[N]C + [c]1cccc(-c2ccccc2)n1	95.8
C-C	CN(C)c1ccc[c]n1 + phenyl radical ([c]1ccccc1)	113.6
C-H	[CH2]N(C)c1cccc(-c2ccccc2)n1 + hydrogen atom ([H])	90.4
C-H	CN(C)c1[c]ccc(-c2ccccc2)n1 + hydrogen atom ([H])	111.6
C-H	CN(C)c1c[c]cc(-c2ccccc2)n1 + hydrogen atom ([H])	111.7
C-H	CN(C)c1cc[c]c(-c2ccccc2)n1 + hydrogen atom ([H])	113.0
C-H	CN(C)c1cccc(-c2[c]cccc2)n1 + hydrogen atom ([H])	111.4
C-H	CN(C)c1cccc(-c2c[c]ccc2)n1 + hydrogen atom ([H])	112.4
C-H	CN(C)c1cccc(-c2cc[c]cc2)n1 + hydrogen atom ([H])	112.8

### CN(C)c1cccc(C#N)n1

bond	radicals formed	bond dissociation enthalpy (kcal/mol)
C-N	methyl radical ([CH3]) + C[N]c1cccc(C#N)n1	76.1
C-N	C[N]C + N#Cc1ccc[c]n1	98.4
C-C	CN(C)c1ccc[c]n1 + [C]#N	126.8
C-H	[CH2]N(C)c1cccc(C#N)n1 + hydrogen atom ([H])	90.8
C-H	CN(C)c1[c]ccc(C#N)n1 + hydrogen atom ([H])	111.6
C-H	CN(C)c1c[c]cc(C#N)n1 + hydrogen atom ([H])	112.6
C-H	CN(C)c1cc[c]c(C#N)n1 + hydrogen atom ([H])	115.9

### CN(C)c1cccc(C(C)(C)C)n1

bond	radicals formed	bond dissociation enthalpy (kcal/mol)
C-N	methyl radical ([CH3]) + C[N]c1cccc(C(C)(C)C)n1	73.0
C-N	C[N]C + CC(C)(C)c1ccc[c]n1	94.4
C-C	CN(C)c1ccc[c]n1 + tert-butyl radical (C[C](C)C)	94.5
C-C	C[C](C)c1cccc(N(C)C)n1 + methyl radical ([CH3])	75.5
C-H	[CH2]N(C)c1cccc(C(C)(C)C)n1 + hydrogen atom ([H])	90.4
C-H	CN(C)c1[c]ccc(C(C)(C)C)n1 + hydrogen atom ([H])	110.6
C-H	CN(C)c1c[c]cc(C(C)(C)C)n1 + hydrogen atom ([H])	110.6
C-H	CN(C)c1cc[c]c(C(C)(C)C)n1 + hydrogen atom ([H])	112.2
C-H	[CH2]C(C)(C)c1cccc(N(C)C)n1 + hydrogen atom ([H])	101.6